A distorted molecule, calculated positions (nm), relaxed positions (nm), forces (kJ/mol/nm, ±9) and work on the way back, half of force times distance (kJ/mol). Atoms in the order of the SMILES, hydrogens last

**COC[C@H](O)[C@H](O)C(N)=O**

atom x y z x0 y0 z0 Fx Fy Fz work
C1 -0.2794 -0.0002 -0.1439 -0.2828 0.0026 -0.1558 502 1834 -4201 26.7
O2 -0.1414 -0.0250 -0.1182 -0.1485 -0.0203 -0.1178 -2297 -469 1462 7.3
C3 -0.1403 -0.0544 0.0228 -0.1385 -0.0563 0.0190 2228 -883 -256 3.3
C4 0.0108 -0.0692 0.0512 0.0075 -0.0756 0.0552 314 -2563 603 8.9
O5 0.0184 -0.1318 0.1809 0.0069 -0.1274 0.1859 -2736 -138 -1290 12.2
C6 0.0888 0.0654 0.0465 0.0858 0.0564 0.0486 -1103 -3796 -4137 14.4
O7 0.0740 0.1108 -0.0980 0.0820 0.1160 -0.0794 3690 1156 3015 45.8
C8 0.2302 0.0362 0.0886 0.2306 0.0310 0.0879 -3134 -2548 3346 4.8
N9 0.3141 0.0724 0.0060 0.3222 0.0745 0.0003 3769 3668 -6784 38.5
O10 0.2611 -0.0293 0.1905 0.2581 -0.0260 0.1929 -752 899 -373 2.2
H11 -0.2763 0.0336 -0.2612 -0.2832 0.0251 -0.2620 -488 -655 2662 3.4
H12 -0.3461 -0.0878 -0.1407 -0.3434 -0.0864 -0.1373 428 277 513 1.6
H13 -0.3106 0.0885 -0.0848 -0.3253 0.0867 -0.1004 -265 -770 -266 4.7
H14 -0.1980 -0.1478 0.0457 -0.1918 -0.1499 0.0379 680 652 -235 2.3
H15 -0.1764 0.0247 0.0860 -0.1821 0.0217 0.0825 -555 643 -51 0.7
H16 0.0448 -0.1478 -0.0290 0.0523 -0.1458 -0.0162 14 1673 1218 9.5
H17 0.0971 -0.1215 0.2296 0.0963 -0.1142 0.2213 1907 685 76 1.4
H18 0.0481 0.1211 0.1194 0.0439 0.1233 0.1247 -1712 2729 1979 11.8
H19 -0.0087 0.0949 -0.1382 -0.0010 0.0891 -0.1215 -1703 -823 223 -2.3
H20 0.4092 0.0545 0.0244 0.4193 0.0590 0.0197 1013 -200 175 4.3
H21 0.2902 0.1250 -0.0856 0.2914 0.1163 -0.0855 201 -1370 2323 6.2

Sum of the work: 207.9 kJ/mol. Energy above the relaxed shape: 210.7 kJ/mol